Computed proton affinities (gas phase, 298.15 K, ±0.02 eV):

CC(=O)c1c[nH]c(C(C)(C)C)n1

ion formed	atom	proton affinity (eV)
CC(=O)c1c[nH]c(C(C)(C)C)[nH+]1	N	10.049

CC(=O)NCC(=O)SCBr

ion formed	atom	proton affinity (eV)
CC(=[OH+])NCC(=O)SCBr	O	9.288
CC(=O)NCC(=O)[SH+]CBr	S	8.232

C1CC2CCNC3NCCC23C1

ion formed	atom	proton affinity (eV)
C1CC2CCNC3[NH2+]CCC23C1	N	10.165
C1CC2CC[NH2+]C3NCCC23C1	N	10.159

C#CCOC(=O)C(N)OC

ion formed	atom	proton affinity (eV)
C#CCOC(=O)C([NH3+])OC	N	9.320
C#CCOC(=[OH+])C(N)OC	O	8.887
C#CCOC(=O)C(N)[OH+]C	O	8.806
C#CC[OH+]C(=O)C(N)OC	O	8.127

NS(=O)(=O)c1ncns1

ion formed	atom	proton affinity (eV)
NS(=O)(=O)c1[nH+]cns1	N	8.753
NS(=O)(=O)c1nc[nH+]s1	N	8.555
NS(=O)(=[OH+])c1ncns1	O	7.925

CCc1cc(C#N)cc(C(N)=O)c1

ion formed	atom	proton affinity (eV)
CCc1cc(C#N)cc(C(N)=[OH+])c1	O	8.948
CCc1cc(C#[NH+])cc(C(N)=O)c1	N	8.462